**Computed bond strengths of CC(S)CS(C)(=O)=O (gas phase, 298.15 K, ±0.02 eV)**

bond: radicals formed | bond dissociation enthalpy (eV)
- C-S: [CH2]C(C)S + C[S](=O)=O | 3.042
- C-S: C[CH]CS(C)(=O)=O + sulfanyl radical ([SH]) | 3.079
- C-S: CC(S)C[S](=O)=O + methyl radical ([CH3]) | 3.089
- C-C: methyl radical ([CH3]) + CS(=O)(=O)C[CH]S | 3.555
- C-C: C[CH]S + [CH2]S(C)(=O)=O | 3.713
- S-H: CC([S])CS(C)(=O)=O + hydrogen atom ([H]) | 3.814
- C-H: C[C](S)CS(C)(=O)=O + hydrogen atom ([H]) | 3.908
- C-H: CC(S)[CH]S(C)(=O)=O + hydrogen atom ([H]) | 4.284
- C-H: [CH2]C(S)CS(C)(=O)=O + hydrogen atom ([H]) | 4.392
- C-H: [CH2]S(=O)(=O)CC(C)S + hydrogen atom ([H]) | 4.542